**Calculated geometry and vibrations (isolated molecules, Å, at the energy minimum)**

**COC(=O)[C@H](OC(=O)c1nnoc1C#N)[C@@H](Cl)OC, C9H8ClN3O6**

Vibrational wavenumbers, cm⁻¹: 10, 31, 41, 55, 61, 74, 94, 105, 129, 145, 163, 182, 187, 195, 198, 239, 258, 283, 316, 338, 357, 418, 444, 450, 520, 539, 567, 616, 653, 671, 678, 692, 739, 790, 807, 878, 900, 992, 1002, 1024, 1067, 1124, 1148, 1171, 1186, 1186, 1210, 1224, 1235, 1284, 1290, 1310, 1344, 1371, 1398, 1411, 1470, 1482, 1484, 1498, 1500, 1505, 1517, 1616, 1802, 1822, 2301, 3030, 3073, 3079, 3093, 3111, 3160, 3170, 3192
Zero-point energy: 113.9 kcal/mol
Entropy at 298.15 K (vibrations below 60 cm^-1 counted as 60): 600.8 J/(mol K)
Rotational constants (GHz): 0.462, 0.268, 0.214

27
C9H8ClN3O6
C -0.727 -0.635 0.520
C 2.675 0.933 -1.431
C -2.789 2.424 0.329
C -0.854 -1.686 -0.564
H -2.386 3.420 0.196
H -0.864 -4.212 -1.097
C 0.972 0.698 1.394
H 0.909 -4.355 -1.007
H -0.705 -1.143 1.485
O -1.648 1.550 0.346
C 2.902 1.481 -0.141
H -3.329 2.345 1.268
N 3.948 2.636 1.422
O 0.196 -2.555 -0.443
O 3.983 2.235 0.033
H 0.160 -3.421 -2.324
N 2.516 0.496 -2.491
Cl -0.893 -0.875 -2.183
C 0.085 -3.703 -1.275
O 0.492 0.062 0.315
C 2.220 1.397 1.036
C -1.948 0.269 0.510
H -3.446 2.156 -0.493
H -1.825 -2.177 -0.477
N 2.934 2.139 1.948
O 0.478 0.702 2.484
O -3.056 -0.181 0.642

**CP(C)[C@H](O)[C@H](O)C[N+](=O)[O-], C5H12NO4P**

Vibrational wavenumbers, cm⁻¹: 26, 55, 82, 88, 146, 181, 190, 211, 213, 230, 271, 286, 335, 378, 433, 447, 509, 536, 592, 659, 688, 710, 736, 746, 839, 888, 910, 916, 934, 976, 1005, 1064, 1109, 1150, 1206, 1248, 1256, 1305, 1313, 1323, 1331, 1397, 1416, 1422, 1436, 1462, 1465, 1476, 1478, 1490, 1612, 3018, 3034, 3037, 3046, 3097, 3120, 3127, 3128, 3149, 3167, 3787, 3793
Zero-point energy: 115.3 kcal/mol
Entropy at 298.15 K (vibrations below 60 cm^-1 counted as 60): 476.2 J/(mol K)
Rotational constants (GHz): 1.837, 0.492, 0.462

23
C5H12NO4P
C 1.077 -0.206 -0.777
O 1.994 2.010 -3.388
H 0.607 1.896 -0.958
H -0.828 -1.069 -1.187
H 1.572 -0.958 -1.402
O 1.849 0.039 0.384
H 0.732 -1.833 0.995
H -1.333 0.758 3.018
H -2.536 -1.660 1.117
C -2.802 -0.660 0.774
H -0.629 -0.824 2.645
H 2.712 0.341 0.080
H 0.104 0.936 -2.363
H -3.299 -0.730 -0.193
H 0.326 0.661 2.411
C -0.243 -0.803 -0.303
O 3.187 1.197 -1.774
H -3.500 -0.211 1.479
P -1.318 0.410 0.639
N 2.115 1.446 -2.317
C -0.666 0.223 2.342
C 0.863 1.053 -1.596
O 0.018 -2.017 0.376